## Electron affinities of radicals, computed (gas phase, 298.15 K, ±2 kJ/mol)

radical	anion	electron affinity (kJ/mol)
NC1CO[C](C(=O)O)C1	NC1CO[C-](C(=O)O)C1	117
NC(=O)[CH]NCS	NC(=O)[CH-]NCS	125
[CH2]C(=O)NCC(CN)C(=C)C	C=C(C)C(CN)CNC([CH2-])=O	161
O=C(O)[C]1CCC(C(F)(F)F)CC1	O=C(O)[C-]1CCC(C(F)(F)F)CC1	181
C#CC=C[N]C(C=C)c1ccc(C)cc1	C#CC=C[N-]C(C=C)c1ccc(C)cc1	181
NC(=O)CNC[S]	NC(=O)CNC[S-]	238
[C]#CC=CNC(C=C)c1ccc(C)cc1	[C-]#CC=CNC(C=C)c1ccc(C)cc1	252
C=C(C)C(CN)C[N]C(C)=O	C=C(C)C(CN)C[N-]C(C)=O	281
[NH]C(=O)CNCS	[NH-]C(=O)CNCS	305
[O]C(=O)C1CCC(C(F)(F)F)CC1	O=C([O-])C1CCC(C(F)(F)F)CC1	355
NC1COC(C([O])=O)C1	NC1COC(C(=O)[O-])C1	361